**Bond dissociation enthalpy by substituent (computed, isolated molecules, 298.15 K, machine-learned potential, ±2 kJ/mol)**

substituent	molecule	product	bond dissociation enthalpy (kJ/mol)
acetyl	COCNC(=O)c1cccc(C(C)=O)c1	COCNC(=O)c1cc[c]c(C(C)=O)c1 + [H]	469.2
hydroxymethyl	COCNC(=O)c1cccc(CO)c1	COCNC(=O)c1cc[c]c(CO)c1 + [H]	472.7
methylthio	COCNC(=O)c1cccc(SC)c1	COCNC(=O)c1cc[c]c(SC)c1 + [H]	472.7
mercapto	COCNC(=O)c1cccc(S)c1	COCNC(=O)c1cc[c]c(S)c1 + [H]	474.3
amino	COCNC(=O)c1cccc(N)c1	COCNC(=O)c1cc[c]c(N)c1 + [H]	474.5
methoxy	COCNC(=O)c1cccc(OC)c1	COCNC(=O)c1cc[c]c(OC)c1 + [H]	475.1
acetoxy	COCNC(=O)c1cccc(OC(C)=O)c1	COCNC(=O)c1cc[c]c(OC(C)=O)c1 + [H]	476.4
ethynyl	C#Cc1cccc(C(=O)NCOC)c1	C#Cc1[c]ccc(C(=O)NCOC)c1 + [H]	478.0
trifluoromethyl	COCNC(=O)c1cccc(C(F)(F)F)c1	COCNC(=O)c1cc[c]c(C(F)(F)F)c1 + [H]	478.6
chloro	COCNC(=O)c1cccc(Cl)c1	COCNC(=O)c1cc[c]c(Cl)c1 + [H]	480.0
cyano	COCNC(=O)c1cccc(C#N)c1	COCNC(=O)c1cc[c]c(C#N)c1 + [H]	480.3
fluoro	COCNC(=O)c1cccc(F)c1	COCNC(=O)c1cc[c]c(F)c1 + [H]	483.3

substituent	molecule	product	bond dissociation enthalpy (kJ/mol)
isopropyl	CC(C)CC(C)S	[CH2]C(S)CC(C)C + [H]	420.8
H	CC(C)S	[CH2]C(C)S + [H]	420.9
hydroxy	CC(S)CO	[CH2]C(S)CO + [H]	421.6
cyano	CC(S)CC#N	[CH2]C(S)CC#N + [H]	422.7
aminomethyl	CC(S)CCN	[CH2]C(S)CCN + [H]	422.7
nitro	CC(S)C[N+](=O)[O-]	[CH2]C(S)C[N+](=O)[O-] + [H]	423.8
phenyl	CC(S)Cc1ccccc1	[CH2]C(S)Cc1ccccc1 + [H]	424.3
bromo	CC(S)CBr	[CH2]C(S)CBr + [H]	424.7
vinyl	C=CCC(C)S	[CH2]C(S)CC=C + [H]	425.0
carboxy	CC(S)CC(=O)O	[CH2]C(S)CC(=O)O + [H]	425.3
methoxy	COCC(C)S	[CH2]C(S)COC + [H]	425.3
carbamoyl	CC(S)CC(N)=O	[CH2]C(S)CC(N)=O + [H]	426.1

substituent	molecule	product	bond dissociation enthalpy (kJ/mol)
isopropyl	CC(C)C1CC=CC(=O)C1	CC(C)C1[CH]C(=O)C=CC1 + [H]	387.8
4-methylphenyl	Cc1ccc(C2CC=CC(=O)C2)cc1	Cc1ccc(C2[CH]C(=O)C=CC2)cc1 + [H]	388.2
4-chlorophenyl	O=C1C=CCC(c2ccc(Cl)cc2)C1	O=C1[CH]C(c2ccc(Cl)cc2)CC=C1 + [H]	388.7
2-oxopropyl	CC(=O)CC1CC=CC(=O)C1	CC(=O)CC1[CH]C(=O)C=CC1 + [H]	389.4
aminomethyl	NCC1CC=CC(=O)C1	NCC1[CH]C(=O)C=CC1 + [H]	389.6
cyclopropyl	O=C1C=CCC(C2CC2)C1	O=C1[CH]C(C2CC2)CC=C1 + [H]	389.9
propargyl	C#CCC1CC=CC(=O)C1	C#CCC1[CH]C(=O)C=CC1 + [H]	392.1
fluoromethyl	O=C1C=CCC(CF)C1	O=C1[CH]C(CF)CC=C1 + [H]	392.2
carboxy	O=C1C=CCC(C(=O)O)C1	O=C1[CH]C(C(=O)O)CC=C1 + [H]	392.5
carbamoyl	NC(=O)C1CC=CC(=O)C1	NC(=O)C1[CH]C(=O)C=CC1 + [H]	393.5
ethynyl	C#CC1CC=CC(=O)C1	C#CC1[CH]C(=O)C=CC1 + [H]	394.0
trifluoromethoxy	O=C1C=CCC(OC(F)(F)F)C1	O=C1[CH]C(OC(F)(F)F)CC=C1 + [H]	397.5